## Calculated bond strengths (gas phase, 298.15 K, from a machine-learned potential, ±0.5 kcal/mol)

### C=CCC(=O)OCc1ccccc1

bond  radicals formed                                bond dissociation enthalpy (kcal/mol)
C-H   C=CCC(=O)OCc1[c]cccc1 + hydrogen atom ([H])    112.8
C-H   C=CCC(=O)OCc1cc[c]cc1 + hydrogen atom ([H])    112.7
C-H   C=CCC(=O)OCc1c[c]ccc1 + hydrogen atom ([H])    112.7
C-H   [CH]=CCC(=O)OCc1ccccc1 + hydrogen atom ([H])   111.2
C-H   C=[C]CC(=O)OCc1ccccc1 + hydrogen atom ([H])    108.3
C-C   [CH2]OC(=O)CC=C + phenyl radical ([c]1ccccc1)  102.0
C-O   C=CC[C]=O + [O]Cc1ccccc1                       99.9
C-C   vinyl radical ([CH]=C) + [CH2]C(=O)OCc1ccccc1  96.4
C-H   C=CCC(=O)O[CH]c1ccccc1 + hydrogen atom ([H])   86.4
C-H   C=C[CH]C(=O)OCc1ccccc1 + hydrogen atom ([H])   81.6
C-C   allyl radical ([CH2]C=C) + O=[C]OCc1ccccc1     78.2
C-O   C=CCC([O])=O + benzyl radical ([CH2]c1ccccc1)  76.8

### NC(=O)C1C=C(c2ccco2)C1

bond  radicals formed                                  bond dissociation enthalpy (kcal/mol)
C-C   NC(=O)C1C=[C]C1 + [c]1ccco1                      129.4
C-H   NC(=O)C1C=C(c2[c]cco2)C1 + hydrogen atom ([H])   120.3
C-H   NC(=O)C1C=C(c2c[c]co2)C1 + hydrogen atom ([H])   120.1
C-H   NC(=O)C1C=C(c2cc[c]o2)C1 + hydrogen atom ([H])   119.9
C-H   NC(=O)C1[C]=C(c2ccco2)C1 + hydrogen atom ([H])   113.0
N-H   [NH]C(=O)C1C=C(c2ccco2)C1 + hydrogen atom ([H])  112.7
C-N   amino radical ([NH2]) + O=[C]C1C=C(c2ccco2)C1    99.0
C-H   NC(=O)C1[CH]C(c2ccco2)=C1 + hydrogen atom ([H])  93.1
C-H   NC(=O)[C]1C=C(c2ccco2)C1 + hydrogen atom ([H])   81.8
C-C   N[C]=O + [CH]1C=C(c2ccco2)C1                     72.9

### OC=Cc1ccc(C(F)(F)F)cc1

bond  radicals formed                                     bond dissociation enthalpy (kcal/mol)
C-F   OC=Cc1ccc([C](F)F)cc1 + fluorine atom ([F])         118.3
C-C   [CH]=CO + FC(F)(F)c1cc[c]cc1                        117.9
C-H   OC=Cc1c[c]c(C(F)(F)F)cc1 + hydrogen atom ([H])      114.0
C-C   OC=Cc1cc[c]cc1 + F[C](F)F                           110.7
C-H   OC=Cc1[c]cc(C(F)(F)F)cc1 + hydrogen atom ([H])      109.3
C-O   hydroxyl radical ([OH]) + [CH]=Cc1ccc(C(F)(F)F)cc1  109.2
C-H   O[C]=Cc1ccc(C(F)(F)F)cc1 + hydrogen atom ([H])      108.8
C-H   OC=[C]c1ccc(C(F)(F)F)cc1 + hydrogen atom ([H])      106.0
O-H   [O]C=Cc1ccc(C(F)(F)F)cc1 + hydrogen atom ([H])      77.9

### CPSC

bond  radicals formed                  bond dissociation enthalpy (kcal/mol)
C-H   [CH2]PSC + hydrogen atom ([H])   97.2
C-H   [CH2]SPC + hydrogen atom ([H])   94.8
P-H   C[P]SC + hydrogen atom ([H])     74.7
C-P   methyl radical ([CH3]) + CS[PH]  66.6
P-S   C[PH] + C[S]                     66.1
C-S   CP[S] + methyl radical ([CH3])   61.1

### CNC1C(Cl)N1CCl

bond  radicals formed                            bond dissociation enthalpy (kcal/mol)
C-H   CNC1[C](Cl)N1CCl + hydrogen atom ([H])     102.9
C-H   CN[C]1C(Cl)N1CCl + hydrogen atom ([H])     102.9
N-H   C[N]C1C(Cl)N1CCl + hydrogen atom ([H])     97.6
C-H   CNC1C(Cl)N1[CH]Cl + hydrogen atom ([H])    96.0
C-H   [CH2]NC1C(Cl)N1CCl + hydrogen atom ([H])   94.4
C-N   C[NH] + ClCN1[CH]C1Cl                      93.1
C-Cl  CNC1[CH]N1CCl + chlorine atom ([Cl])       89.9
C-Cl  [CH2]N1C(Cl)C1NC + chlorine atom ([Cl])    83.2
C-N   CNC1[N]C1Cl + [CH2]Cl                      82.6
C-N   methyl radical ([CH3]) + [NH]C1C(Cl)N1CCl  82.1

### COC=CCC(F)(F)F

bond  radicals formed                           bond dissociation enthalpy (kcal/mol)
C-F   COC=CC[C](F)F + fluorine atom ([F])       128.1
C-H   COC=[C]CC(F)(F)F + hydrogen atom ([H])    111.6
C-H   CO[C]=CCC(F)(F)F + hydrogen atom ([H])    109.7
C-C   [CH]=COC + [CH2]C(F)(F)F                  105.0
C-O   methoxy radical (C[O]) + [CH]=CCC(F)(F)F  101.6
C-H   [CH2]OC=CCC(F)(F)F + hydrogen atom ([H])  98.7
C-H   COC=C[CH]C(F)(F)F + hydrogen atom ([H])   88.5
C-C   [CH2]C=COC + F[C](F)F                     86.5
C-O   methyl radical ([CH3]) + [O]C=CCC(F)(F)F  62.4